Deprotonation enthalpies (computed, isolated molecules, 298.15 K, machine-learned potential, ±1.9 kJ/mol)

COC(=O)CC(C)S:

ion formed: atom | deprotonation enthalpy (kJ/mol)
COC(=O)CC(C)[S-]: S | 1462
COC(=O)[CH-]C(C)S: C | 1516

COC(C)CC#N:

COC(C)[CH-]C#N: C | 1528

COC(C)CC(=O)O:

COC(C)CC(=O)[O-]: O | 1434
COC(C)[CH-]C(=O)O: C | 1523